Bond lengths and angles (calculated, isolated molecules, atoms numbered as in the SMILES, hydrogens last):

**S=C(CS)OCc1ccco1**

| bond | length (Å) |
| --- | --- |
| S1=C2 | 1.631 |
| C2-C3 | 1.501 |
| C3-S4 | 1.816 |
| C2-O5 | 1.327 |
| O5-C6 | 1.443 |
| C6-C7 | 1.473 |
| C7:C8 | 1.357 |
| C8:C9 | 1.431 |
| C9:C10 | 1.355 |
| C10:O11 | 1.357 |
| O11:C7 | 1.363 |

| angle | value (degrees) |
| --- | --- |
| S1-C2-C3 | 123.4 |
| S1-C2-O5 | 126.3 |
| C3-C2-O5 | 110.2 |
| C2-C3-S4 | 110.4 |
| C2-O5-C6 | 117.6 |
| O5-C6-C7 | 108.1 |
| C6-C7-C8 | 133.0 |
| C6-C7-O11 | 116.7 |
| C8-C7-O11 | 110.3 |
| C7-C8-C9 | 106.3 |
| C8-C9-C10 | 105.9 |
| C9-C10-O11 | 110.8 |
| C10-O11-C7 | 106.7 |

**S=C(Cc1ccc(Cl)cc1)OCC1CCC1**

| bond | length (Å) |
| --- | --- |
| S1=C2 | 1.630 |
| C2-C3 | 1.509 |
| C3-C4 | 1.509 |
| C4:C5 | 1.393 |
| C5:C6 | 1.390 |
| C6:C7 | 1.388 |
| C7-Cl8 | 1.731 |
| C7:C9 | 1.388 |
| C9:C10 | 1.389 |
| C2-O11 | 1.327 |
| O11-C12 | 1.438 |
| C12-C13 | 1.504 |
| C13-C14 | 1.546 |
| C14-C15 | 1.545 |
| C15-C16 | 1.545 |
| C10:C4 | 1.394 |
| C16-C13 | 1.545 |

| angle | value (degrees) |
| --- | --- |
| S1-C2-C3 | 124.4 |
| S1-C2-O11 | 126.1 |
| C3-C2-O11 | 109.5 |
| C2-C3-C4 | 109.8 |
| C3-C4-C5 | 121.0 |
| C3-C4-C10 | 120.0 |
| C5-C4-C10 | 118.9 |
| C4-C5-C6 | 120.9 |
| C5-C6-C7 | 119.1 |
| C6-C7-Cl8 | 119.5 |
| C6-C7-C9 | 121.1 |
| Cl8-C7-C9 | 119.4 |
| C7-C9-C10 | 119.1 |
| C9-C10-C4 | 120.9 |

**S=C(Cc1ccc(Cl)cc1)OCCl**

| bond | length (Å) |
| --- | --- |
| S1=C2 | 1.622 |
| C2-C3 | 1.506 |
| C3-C4 | 1.510 |
| C4:C5 | 1.394 |
| C5:C6 | 1.389 |
| C6:C7 | 1.388 |
| C7-Cl8 | 1.731 |
| C7:C9 | 1.388 |
| C9:C10 | 1.389 |
| C2-O11 | 1.348 |
| O11-C12 | 1.405 |
| C12-Cl13 | 1.773 |
| C10:C4 | 1.393 |

| angle | value (degrees) |
| --- | --- |
| S1-C2-C3 | 125.1 |
| S1-C2-O11 | 126.0 |
| C3-C2-O11 | 108.9 |
| C2-C3-C4 | 110.3 |
| C3-C4-C5 | 119.9 |
| C3-C4-C10 | 121.0 |
| C5-C4-C10 | 119.0 |
| C4-C5-C6 | 120.8 |
| C5-C6-C7 | 119.1 |
| C6-C7-Cl8 | 119.5 |
| C6-C7-C9 | 121.1 |
| Cl8-C7-C9 | 119.4 |
| C7-C9-C10 | 119.1 |
| C9-C10-C4 | 120.8 |

**S=C(Cc1ccc(Cl)cc1)OCc1ccco1**

| bond | length (Å) |
| --- | --- |
| S1=C2 | 1.630 |
| C2-C3 | 1.507 |
| C3-C4 | 1.512 |
| C4:C5 | 1.393 |
| C5:C6 | 1.390 |
| C6:C7 | 1.388 |
| C7-Cl8 | 1.732 |
| C7:C9 | 1.388 |
| C9:C10 | 1.389 |
| C2-O11 | 1.333 |
| O11-C12 | 1.448 |
| C12-C13 | 1.476 |
| C13:C14 | 1.357 |
| C14:C15 | 1.430 |
| C15:C16 | 1.355 |
| C16:O17 | 1.358 |
| C10:C4 | 1.394 |
| O17:C13 | 1.365 |

| angle | value (degrees) |
| --- | --- |
| S1-C2-C3 | 124.0 |
| S1-C2-O11 | 126.8 |
| C3-C2-O11 | 109.1 |
| C2-C3-C4 | 107.8 |
| C3-C4-C5 | 120.3 |
| C3-C4-C10 | 120.6 |
| C5-C4-C10 | 119.0 |
| C4-C5-C6 | 120.9 |
| C5-C6-C7 | 119.1 |
| C6-C7-Cl8 | 119.5 |
| C6-C7-C9 | 121.1 |
| Cl8-C7-C9 | 119.4 |
| C7-C9-C10 | 119.1 |
| C9-C10-C4 | 120.8 |

**S=C(Cc1ccco1)OCS**

| bond | length (Å) |
| --- | --- |
| S1=C2 | 1.630 |
| C2-C3 | 1.511 |
| C3-C4 | 1.485 |
| C4:C5 | 1.356 |
| C5:C6 | 1.433 |
| C6:C7 | 1.354 |
| C7:O8 | 1.361 |
| C2-O9 | 1.330 |
| O9-C10 | 1.431 |
| C10-S11 | 1.794 |
| O8:C4 | 1.362 |

| angle | value (degrees) |
| --- | --- |
| S1-C2-C3 | 123.9 |
| S1-C2-O9 | 126.3 |
| C3-C2-O9 | 109.8 |
| C2-C3-C4 | 112.8 |
| C3-C4-C5 | 133.6 |
| C3-C4-O8 | 116.2 |
| C5-C4-O8 | 110.3 |
| C4-C5-C6 | 106.3 |
| C5-C6-C7 | 106.0 |
| C6-C7-O8 | 110.6 |
| C7-O8-C4 | 106.8 |
| C2-O9-C10 | 118.6 |
| O9-C10-S11 | 113.9 |